Isomers, computed (gas phase, 298.15 K, ±1.2 kJ/mol)

**C12H16ClNO**

| isomer | ΔH relative to the lowest isomer listed (kJ/mol) |
| --- | --- |
| COCCN(C)/C=C/c1ccc(Cl)cc1 | 0.0 |
| COCCN(C)/C=C\c1ccc(Cl)cc1 | 16.8 |

**C4H9ClO2Si**

| isomer | ΔH relative to the lowest isomer listed (kJ/mol) |
| --- | --- |
| CC(=O)CCO[SiH2]Cl | 0.0 |
| CC(=O)C[SiH2]OCCl | 117.1 |
| O=C(O)C[C@@H](Cl)C[SiH3] | 170.5 |
| CC(=O)[SiH2]OCCCl | 174.9 |
| CC(=O)OC[C@@H]([SiH3])Cl | 215.2 |
| COC(=O)C[C@@H]([SiH3])Cl | 226.6 |
| O=C(CCCl)OC[SiH3] | 232.6 |
| ClC[SiH2]OC[C@@H]1CO1 | 259.6 |

**C9H17NOS**

| isomer | ΔH relative to the lowest isomer listed (kJ/mol) |
| --- | --- |
| C1CS[C@@H]2CNCOCC[C@@H]2C1 | 0.0 |
| C1CS[C@@H]2CNCOCC[C@H]2C1 | 6.0 |

**C15H12BrN5OS**

| isomer | ΔH relative to the lowest isomer listed (kJ/mol) |
| --- | --- |
| C=Cc1ccc2c(/N=C/NNc3cnno3)cc(S)c(Br)c2c1 | 0.0 |
| C=Cc1ccc2c(/N=C\NNc3cnno3)cc(S)c(Br)c2c1 | 12.8 |